Reaction energies (calculated, isolated molecules, 298.15 K, machine-learned potential, ±3 kJ/mol):

reaction,type,heat of reaction (kJ/mol),Gibbs energy of reaction (kJ/mol),log10 K
COc1nc(C(N)=O)cc([N+](=O)[O-])n1 + ClCl (chlorine) ⇌ COc1nc(C(N)=O)c(Cl)c([N+](=O)[O-])n1 + Cl (hydrogen chloride),chlorination of the aromatic ring,-72.8,-71.4,12.5
COc1nc(C(N)=O)cc([N+](=O)[O-])n1 + O (water) ⇌ COc1nc(C(=O)O)cc([N+](=O)[O-])n1 + N (ammonia),hydrolysis of the C(=O)-N bond,22.6,23.8,-4.2
COc1nc(C(N)=O)cc([N+](=O)[O-])n1 + O[N+](=O)[O-] (nitric acid) ⇌ COc1nc(C(N)=O)c([N+](=O)[O-])c([N+](=O)[O-])n1 + O (water),nitration of the aromatic ring with nitric acid,-52.2,-45.4,8.0
COc1nc(C(N)=O)cc([N+](=O)[O-])n1 + C (methane) ⇌ COc1nc(C)cc([N+](=O)[O-])n1 + NC=O (formamide),exchange of groups with methane,31.5,18.1,-3.2
c1nc2c(o1)CNCC2 + ClCl (chlorine) ⇌ Clc1nc2c(o1)CNCC2 + Cl (hydrogen chloride),chlorination of the aromatic ring,-109.0,-107.1,18.8
c1nc2c(o1)CNCC2 + ClCl (chlorine) ⇌ ClC1Cc2ncoc2CN1 + Cl (hydrogen chloride),chlorination of a saturated carbon,-146.0,-143.4,25.1
c1nc2c(o1)CNCC2 + O[N+](=O)[O-] (nitric acid) ⇌ O=[N+]([O-])c1nc2c(o1)CNCC2 + O (water),nitration of the aromatic ring with nitric acid,-85.3,-80.5,14.1
c1nc2c(o1)CNCC2 + ClCl (chlorine) ⇌ ClC1NCCc2ncoc21 + Cl (hydrogen chloride),chlorination of a saturated carbon,-143.3,-141.0,24.7
O=C1CC(=O)N(c2ccccc2)C(=O)N1 + ClCl (chlorine) ⇌ O=C1CC(=O)N(c2cccc(Cl)c2)C(=O)N1 + Cl (hydrogen chloride),chlorination of the aromatic ring,-119.7,-116.7,20.4
O=C1CC(=O)N(c2ccccc2)C(=O)N1 + O[N+](=O)[O-] (nitric acid) ⇌ O=C1CC(=O)N(c2cccc([N+](=O)[O-])c2)C(=O)N1 + O (water),nitration of the aromatic ring with nitric acid,-122.2,-115.0,20.1
O=C1CC(=O)N(c2ccccc2)C(=O)N1 + ClCl (chlorine) ⇌ O=C1CC(=O)N(c2ccccc2Cl)C(=O)N1 + Cl (hydrogen chloride),chlorination of the aromatic ring,-122.1,-118.7,20.8
O=C1CC(=O)N(c2ccccc2)C(=O)N1 + ClCl (chlorine) ⇌ O=C1NC(=O)N(c2ccccc2)C(=O)C1Cl + Cl (hydrogen chloride),chlorination of a saturated carbon,-88.6,-84.1,14.7